**Enthalpies of isomers of C11H21BO2S (calculated, isolated molecules, 298.15 K, ±0.7 kcal/mol)**

isomer	relative enthalpy (kcal/mol)
CS[C@H]1[C@@H](C)CC[C@]2(B(O)O)CCC[C@H]12	6.6
OB(O)CC[C@H]1CC[C@@H]2CCSC[C@H]2C1	0.0